**Bond lengths and angles, calculated (isolated molecules, atoms numbered as in the SMILES, hydrogens last)**

N#C/C=C\OCB(O)O

| bond | length (Å) |
| --- | --- |
| N1#C2 | 1.159 |
| C2-C3 | 1.423 |
| C3=C4 | 1.340 |
| C4-O5 | 1.337 |
| O5-C6 | 1.437 |
| C6-B7 | 1.584 |
| B7-O8 | 1.353 |
| B7-O9 | 1.356 |

| angle | value (degrees) |
| --- | --- |
| N1-C2-C3 | 179.6 |
| C2-C3-C4 | 121.2 |
| C3-C4-O5 | 121.7 |
| C4-O5-C6 | 116.3 |
| O5-C6-B7 | 107.6 |
| C6-B7-O8 | 121.6 |
| C6-B7-O9 | 117.5 |
| O8-B7-O9 | 120.9 |

N#C/C=C/OCBr

| bond | length (Å) |
| --- | --- |
| N1#C2 | 1.159 |
| C2-C3 | 1.425 |
| C3=C4 | 1.340 |
| C4-O5 | 1.349 |
| O5-C6 | 1.389 |
| C6-Br7 | 1.951 |

| angle | value (degrees) |
| --- | --- |
| N1-C2-C3 | 179.0 |
| C2-C3-C4 | 119.2 |
| C3-C4-O5 | 127.0 |
| C4-O5-C6 | 118.2 |
| O5-C6-Br7 | 112.9 |

N#C/C=C\OCBr

| bond | length (Å) |
| --- | --- |
| N1#C2 | 1.158 |
| C2-C3 | 1.424 |
| C3=C4 | 1.337 |
| C4-O5 | 1.351 |
| O5-C6 | 1.389 |
| C6-Br7 | 1.953 |

| angle | value (degrees) |
| --- | --- |
| N1-C2-C3 | 178.8 |
| C2-C3-C4 | 122.4 |
| C3-C4-O5 | 121.3 |
| C4-O5-C6 | 115.7 |
| O5-C6-Br7 | 112.3 |

N#C/C=C/OCC(F)(F)F

| bond | length (Å) |
| --- | --- |
| N1#C2 | 1.159 |
| C2-C3 | 1.425 |
| C3=C4 | 1.342 |
| C4-O5 | 1.341 |
| O5-C6 | 1.408 |
| C6-C7 | 1.510 |
| C7-F8 | 1.330 |
| C7-F9 | 1.330 |
| C7-F10 | 1.336 |

| angle | value (degrees) |
| --- | --- |
| N1-C2-C3 | 179.1 |
| C2-C3-C4 | 119.4 |
| C3-C4-O5 | 126.7 |
| C4-O5-C6 | 116.3 |
| O5-C6-C7 | 107.3 |
| C6-C7-F8 | 111.8 |
| C6-C7-F9 | 111.9 |
| C6-C7-F10 | 108.8 |
| F8-C7-F9 | 108.0 |
| F8-C7-F10 | 108.1 |
| F9-C7-F10 | 108.1 |

N#C/C=C\OCC(F)(F)F

| bond | length (Å) |
| --- | --- |
| N1#C2 | 1.159 |
| C2-C3 | 1.424 |
| C3=C4 | 1.344 |
| C4-O5 | 1.337 |
| O5-C6 | 1.415 |
| C6-C7 | 1.510 |
| C7-F8 | 1.331 |
| C7-F9 | 1.334 |
| C7-F10 | 1.331 |

| angle | value (degrees) |
| --- | --- |
| N1-C2-C3 | 177.7 |
| C2-C3-C4 | 127.8 |
| C3-C4-O5 | 131.0 |
| C4-O5-C6 | 118.9 |
| O5-C6-C7 | 106.5 |
| C6-C7-F8 | 111.8 |
| C6-C7-F9 | 109.0 |
| C6-C7-F10 | 111.8 |
| F8-C7-F9 | 108.1 |
| F8-C7-F10 | 107.9 |
| F9-C7-F10 | 108.1 |

N#C/C=C/OCCCl

| bond | length (Å) |
| --- | --- |
| N1#C2 | 1.159 |
| C2-C3 | 1.424 |
| C3=C4 | 1.343 |
| C4-O5 | 1.338 |
| O5-C6 | 1.423 |
| C6-C7 | 1.509 |
| C7-Cl8 | 1.777 |

| angle | value (degrees) |
| --- | --- |
| N1-C2-C3 | 179.5 |
| C2-C3-C4 | 119.2 |
| C3-C4-O5 | 126.9 |
| C4-O5-C6 | 116.7 |
| O5-C6-C7 | 106.1 |
| C6-C7-Cl8 | 108.7 |